## Calculated bond lengths and angles (gas phase, atoms numbered as in the SMILES, hydrogens last)

### CN(C)/C=C/OCP(C)C

bond	length (Å)
C1-N2	1.452
N2-C3	1.444
N2-C4	1.404
C4=C5	1.341
C5-O6	1.369
O6-C7	1.415
C7-P8	1.842
P8-C9	1.835
P8-C10	1.835

angle	value (degrees)
C1-N2-C3	112.3
C1-N2-C4	112.7
C3-N2-C4	115.4
N2-C4-C5	125.3
C4-C5-O6	126.3
C5-O6-C7	116.3
O6-C7-P8	111.9
C7-P8-C9	99.2
C7-P8-C10	99.6
C9-P8-C10	99.7

### CN(C)CO/C=C/[S@](C)=O

bond	length (Å)
C1-N2	1.454
N2-C3	1.454
N2-C4	1.410
C4-O5	1.446
O5-C6	1.341
C6=C7	1.339
C7-S8	1.770
S8-C9	1.798
S8=O10	1.482

angle	value (degrees)
C1-N2-C3	112.0
C1-N2-C4	113.4
C3-N2-C4	113.5
N2-C4-O5	111.1
C4-O5-C6	116.0
O5-C6-C7	127.5
C6-C7-S8	117.4
C7-S8-C9	96.6
C7-S8-O10	107.4
C9-S8-O10	106.5

### CN(C)CO/C=C\[S@](C)=O

bond	length (Å)
C1-N2	1.454
N2-C3	1.455
N2-C4	1.414
C4-O5	1.452
O5-C6	1.351
C6=C7	1.333
C7-S8	1.773
S8-C9	1.799
S8=O10	1.482

angle	value (degrees)
C1-N2-C3	111.7
C1-N2-C4	114.2
C3-N2-C4	113.2
N2-C4-O5	114.9
C4-O5-C6	116.1
O5-C6-C7	121.3
C6-C7-S8	122.3
C7-S8-C9	96.7
C7-S8-O10	106.2
C9-S8-O10	107.0

### CN(C)CO/C=C/c1ccc(C(F)(F)F)cc1

bond	length (Å)
C1-N2	1.454
N2-C3	1.453
N2-C4	1.411
C4-O5	1.445
O5-C6	1.345
C6=C7	1.343
C7-C8	1.466
C8:C9	1.399
C9:C10	1.386
C10:C11	1.390
C11-C12	1.497
C12-F13	1.337
C12-F14	1.339
C12-F15	1.343
C11:C16	1.391
C16:C17	1.387
C17:C8	1.400

angle	value (degrees)
C1-N2-C3	112.0
C1-N2-C4	113.5
C3-N2-C4	113.5
N2-C4-O5	110.9
C4-O5-C6	116.5
O5-C6-C7	127.5
C6-C7-C8	123.2
C7-C8-C9	119.0
C7-C8-C17	123.0
C9-C8-C17	118.0
C8-C9-C10	121.3
C9-C10-C11	119.8
C10-C11-C12	119.5
C10-C11-C16	119.9